## Isomers (calculated, isolated molecules, 298.15 K)

### C6H12 (±0.7 kJ/mol)

| isomer | relative enthalpy (kJ/mol) |
| --- | --- |
| C[C@H]1CC[C@@H]1C | 0.0 |
| C[C@H]1CC[C@H]1C | 6.2 |

### C5H14BOP (±1.5 kJ/mol)

| isomer | relative enthalpy (kJ/mol) |
| --- | --- |
| CP(C)BCCCO | 0.0 |
| COCBCP(C)C | 26.8 |
| COCCBP(C)C | 33.9 |

### C10H15F3O (±1 kJ/mol)

| isomer | relative enthalpy (kJ/mol) |
| --- | --- |
| FC(F)[C@H]1OCC[C@H]2C[C@@H](F)CC[C@@H]21 | 0.0 |
| FC(F)[C@H]1OCC[C@H]2C[C@@H](F)CC[C@H]21 | 7.3 |
| FC(F)[C@H]1OCC[C@@H]2C[C@H](F)CC[C@H]21 | 12.0 |
| FC(F)[C@H]1OCC[C@H]2C[C@H](F)CC[C@@H]21 | 20.3 |

### C12H12OS (±1 kJ/mol)

| isomer | relative enthalpy (kJ/mol) |
| --- | --- |
| C#CC[C@H]1CC[C@H](c2cccs2)C1=O | 0.0 |
| C#CC[C@H]1CC[C@@H](c2cccs2)C1=O | 0.5 |

### C15H24O2 (±1.1 kJ/mol)

| isomer | relative enthalpy (kJ/mol) |
| --- | --- |
| CC(=O)[C@H]1CCC[C@H]2[C@H]3COCC[C@H]3CC[C@@H]21 | 0.0 |
| CC(=O)[C@H]1CCC[C@@H]2[C@H]3COCC[C@H]3CC[C@H]21 | 24.5 |
| CC(=O)[C@H]1CCC[C@H]2[C@@H]3COCC[C@H]3CC[C@H]21 | 33.2 |
| CC(=O)[C@H]1CCC[C@H]2[C@@H]1CC[C@H]1CCOC[C@H]12 | 44.1 |

### C17H28N2 (±1.2 kJ/mol)

| isomer | relative enthalpy (kJ/mol) |
| --- | --- |
| C(=N/[C@]12CCCC[C@H]1CC2)/[C@@H]1CC[C@H]2CCC[C@@H]2N1 | 0.0 |
| C(=N/[C@]12CCCC[C@H]1CC2)/[C@H]1CC[C@H]2CCC[C@H]2N1 | 8.1 |
| C(=N/[C@]12CCCC[C@H]1CC2)/[C@H]1CC[C@@H]2CCC[C@@H]2N1 | 14.0 |
| C(=N/[C@]12CCCC[C@H]1CC2)/[C@H]1CC[C@H]2CCC[C@@H]2N1 | 14.8 |

### C4H7BrFNO (±1.5 kJ/mol)

| isomer | relative enthalpy (kJ/mol) |
| --- | --- |
| CC(=O)NC[C@H](F)Br | 0.0 |
| O=C(CCF)NCBr | 8.9 |
| O=C(CBr)NCCF | 12.9 |
| N=C(CCF)OCBr | 93.8 |
| F[C@H]1CN(Br)CCO1 | 169.7 |
| FN1CCO[C@H](Br)C1 | 272.2 |

### C17H33N3S (±1.3 kJ/mol)

| isomer | relative enthalpy (kJ/mol) |
| --- | --- |
| CN([C@H]1CCS[C@H]2CCC[C@@H](N)[C@@H]2CC1)[C@H]1CCCNC1 | 0.0 |
| CN([C@H]1CCS[C@@H]2CCC[C@H](N)[C@H]2CC1)[C@H]1CCCNC1 | 3.2 |
| CN([C@H]1CCS[C@H]2CCC[C@@H](N)[C@H]2CC1)[C@@H]1CCCNC1 | 21.5 |
| CN([C@H]1CCS[C@H]2CCC[C@H](N)[C@@H]2CC1)[C@@H]1CCCNC1 | 35.4 |